Calculated geometry (gas phase, Å, at the energy minimum)

OCCc1cnnnc1, C5H7N3O:

16
OCCc1cnnnc1 C5H7N3O
C -0.1898 -0.3420 0.5796
O 1.3214 0.5382 -1.7376
H 1.2450 -1.7236 -0.2560
H -1.9569 0.5460 1.4463
N -2.2377 -1.4530 1.1094
C 0.6389 0.9020 0.4985
H 1.6648 0.6873 0.7989
C 0.2524 -1.5836 0.1481
N -0.5114 -2.6759 0.1967
H 1.2498 0.8246 -2.6489
H 1.2026 2.4319 -0.8958
H -0.3559 1.6627 -1.2526
C 0.6650 1.4808 -0.9060
H 0.2406 1.6529 1.1817
C -1.4839 -0.3509 1.0660
N -1.7450 -2.5972 0.6717

Rotational constants (GHz): 3.731, 1.114, 0.948

ON[C@H]1CCNC[C@@H]1/N=N/[C@]12CCNC[C@@H]1CCSC2, C13H25N5OS:

45
ON[C@H]1CCNC[C@@H]1/N=N/[C@]12CCNC[C@@H]1CCSC2 C13H25N5OS
C 2.2339 0.5498 -0.8901
H -2.9985 -1.8094 -0.5499
H 1.3779 3.6883 0.8970
H -0.5587 -4.0554 2.6178
H -0.5938 4.2365 -0.8384
H -0.1293 3.6223 -3.2312
H 1.5380 -2.4089 2.2531
H 2.8598 0.6791 -1.7751
H 1.5116 3.0612 -1.3331
C -2.4488 -3.3817 1.8013
C -0.9152 3.1321 -2.6518
H -0.0033 2.6371 1.2379
H -3.0917 -2.5214 2.0361
C 0.8136 1.0671 -1.2010
C 0.7137 2.5385 -0.7927
C -1.0649 -1.5851 0.3565
H -1.7009 -2.6963 -1.3639
H 2.2431 1.9536 2.1102
H 3.4114 2.1719 -0.0567
H 0.9377 0.0734 2.0290
H -1.0363 -2.4374 3.1487
C -0.1694 -2.4999 1.1862
H -1.8576 3.6273 -2.8810
N -0.2217 -0.8691 -0.5974
C 0.5249 0.8491 -2.6841
O 0.6237 -0.7152 2.5150
C -0.6149 3.1915 -1.1633
H -1.5345 -0.8572 1.0209
H 1.2941 1.3512 -3.2746
C 0.9529 2.6933 0.7175
N 1.0207 -1.7828 1.6435
H -3.2588 -4.0507 0.0445
N 1.8215 1.6319 1.2483
N -2.3913 -3.6473 0.3668
C 2.8693 1.2815 0.2910
H 3.5897 0.6330 0.7868
C -2.1059 -2.4251 -0.3877
H 0.2135 -3.2854 0.5313
N -0.1714 0.3409 -0.3483
H -1.4168 2.6925 -0.6158
C -1.0221 -3.1205 2.2994
H -2.8760 -4.2491 2.3013
S -1.0951 1.4289 -3.2242
H 0.5643 -0.2180 -2.9001
H 2.1614 -0.5161 -0.6795

Rotational constants (GHz): 0.482, 0.235, 0.182

FC(F)(F)O[C@H]1C[C@H]2COCN[C@@H]2S1, C7H10F3NO2S:

24
FC(F)(F)O[C@H]1C[C@H]2COCN[C@@H]2S1 C7H10F3NO2S
C -0.1209 1.5595 1.6095
O 0.2899 -2.6562 -0.8407
H -1.3513 -1.1597 1.1295
C 0.7182 0.9050 -0.5927
H 1.0182 4.1317 -0.0464
C -0.4094 0.6837 0.4031
S 0.3586 -0.2411 -1.9525
H 1.9852 2.8037 0.6494
H 0.4146 -1.1766 1.0999
C 1.0218 3.0767 0.2070
N 0.8507 2.2881 -0.9936
H -1.4537 -1.6221 -1.2129
C -0.4554 -1.4202 -0.8324
C -0.4553 -3.7674 -0.8014
H -1.3324 1.0445 -0.0604
O -0.0031 2.9086 1.1787
H 0.8064 1.2355 2.1004
H 0.0109 2.5824 -1.4806
C -0.4760 -0.8175 0.5802
H -0.9259 1.5379 2.3408
F 0.3513 -4.8082 -0.7361
F -1.2351 -3.9047 -1.8797
F -1.2745 -3.7993 0.2613
H 1.6671 0.6156 -0.1304

Rotational constants (GHz): 1.619, 0.295, 0.267

FC(F)(F)O[C@H]1C[C@@H]2COCN[C@@H]2S1, C7H10F3NO2S:

24
FC(F)(F)O[C@H]1C[C@@H]2COCN[C@@H]2S1 C7H10F3NO2S
H -2.1841 -0.3131 -0.7807
N -0.9812 -1.6225 -1.8232
C 0.2490 -2.3577 -1.7113
F 1.7925 3.5215 1.3091
H -1.7732 -2.2499 -1.7929
H 0.8533 -2.2624 1.4753
H 1.0740 -1.6927 -1.9797
C -0.6530 -0.9920 0.5948
H 1.4709 -1.1874 0.2092
C 0.6248 -1.8200 0.5074
O -0.1783 2.6069 0.8246
F 1.0707 3.6408 -0.7051
H 0.1041 0.1698 2.2847
C 0.6773 3.6078 0.5710
C 0.2766 1.2961 0.4457
H 0.2201 -3.2050 -2.3885
S -0.1464 0.8762 -1.2684
O 0.4836 -2.8835 -0.4136
C -0.4475 0.3057 1.3539
H -1.4118 0.7507 1.6003
H 1.3572 1.2663 0.5674
F 0.0798 4.7476 0.8597
H -1.4240 -1.6033 1.0689
C -1.1344 -0.6000 -0.8085

Rotational constants (GHz): 1.573, 0.322, 0.305